# Bond dissociation enthalpies, calculated (isolated molecules, 298.15 K, ±0.6 kcal/mol)

## CSCCC(COC(C)=O)OC(C)=O

bond	radicals formed	bond dissociation enthalpy (kcal/mol)
C-H	CSCC[C](COC(C)=O)OC(C)=O + hydrogen atom ([H])	101.5
C-O	CSCCC([O])COC(C)=O + acetyl radical (C[C]=O)	101.2
C-O	CSCCC(C[O])OC(C)=O + acetyl radical (C[C]=O)	100.5
C-H	CSCCC([CH]OC(C)=O)OC(C)=O + hydrogen atom ([H])	99.8
C-H	[CH2]C(=O)OCC(CCSC)OC(C)=O + hydrogen atom ([H])	99.5
C-H	CSC[CH]C(COC(C)=O)OC(C)=O + hydrogen atom ([H])	98.9
C-H	[CH2]C(=O)OC(CCSC)COC(C)=O + hydrogen atom ([H])	98.6
C-C	CSCCC(CO[C]=O)OC(C)=O + methyl radical ([CH3])	94.6
C-C	CSCCC(COC(C)=O)O[C]=O + methyl radical ([CH3])	94.3
C-H	CS[CH]CC(COC(C)=O)OC(C)=O + hydrogen atom ([H])	93.9
C-H	[CH2]SCCC(COC(C)=O)OC(C)=O + hydrogen atom ([H])	93.4
C-O	CSCC[CH]COC(C)=O + CC([O])=O	90.3
C-O	[CH2]C(CCSC)OC(C)=O + CC([O])=O	90.1
C-C	[CH2]CSC + CC(=O)O[CH]COC(C)=O	89.8
C-C	CSCC[CH]OC(C)=O + [CH2]OC(C)=O	89.3
C-C	[CH2]SC + [CH2]C(COC(C)=O)OC(C)=O	82.7
C-S	methyl radical ([CH3]) + CC(=O)OCC(CC[S])OC(C)=O	73.4
C-S	C[S] + [CH2]CC(COC(C)=O)OC(C)=O	73.2

## CSCCC(CSC)c1ccccc1

bond	radicals formed	bond dissociation enthalpy (kcal/mol)
C-H	CSCCC(CSC)c1cc[c]cc1 + hydrogen atom ([H])	112.9
C-H	CSCCC(CSC)c1[c]cccc1 + hydrogen atom ([H])	112.9
C-H	CSCCC(CSC)c1c[c]ccc1 + hydrogen atom ([H])	112.5
C-C	CSC[CH]CCSC + phenyl radical ([c]1ccccc1)	100.2
C-H	CSC[CH]C(CSC)c1ccccc1 + hydrogen atom ([H])	97.4
C-H	CS[CH]C(CCSC)c1ccccc1 + hydrogen atom ([H])	93.8
C-H	[CH2]SCCC(CSC)c1ccccc1 + hydrogen atom ([H])	93.5
C-H	[CH2]SCC(CCSC)c1ccccc1 + hydrogen atom ([H])	93.4
C-H	CS[CH]CC(CSC)c1ccccc1 + hydrogen atom ([H])	93.4
C-H	CSCC[C](CSC)c1ccccc1 + hydrogen atom ([H])	88.4
C-C	[CH2]SC + [CH2]C(CSC)c1ccccc1	83.3
C-C	[CH2]CSC + CSC[CH]c1ccccc1	76.8
C-S	C[S] + [CH2]CC(CSC)c1ccccc1	74.8
C-S	[CH2]C(CCSC)c1ccccc1 + C[S]	74.0
C-S	methyl radical ([CH3]) + CSCC(CC[S])c1ccccc1	73.9
C-S	CSCCC(C[S])c1ccccc1 + methyl radical ([CH3])	73.7
C-C	CSCC[CH]c1ccccc1 + [CH2]SC	71.1